**Computed bond lengths and angles (gas phase, atoms numbered as in the SMILES, hydrogens last)**

O=C(CCc1ccccc1)C[C@H](O)c1cccs1:

bond	length (Å)
O1=C2	1.218
C2-C3	1.505
C3-C4	1.526
C4-C5	1.507
C5:C6	1.394
C6:C7	1.391
C7:C8	1.391
C8:C9	1.391
C9:C10	1.390
C2-C11	1.512
C11-C12	1.540
C12-O13	1.409
C12-C14	1.508
C14:C15	1.370
C15:C16	1.421
C16:C17	1.367
C17:S18	1.709
C10:C5	1.395
S18:C14	1.714
C3-H19	1.095
C3-H20	1.095
C4-H21	1.089
C4-H22	1.091
C6-H23	1.081
C7-H24	1.081
C8-H25	1.081
C9-H26	1.081
C10-H27	1.083
C11-H28	1.090
C11-H29	1.089
C12-H30	1.091
O13-H31	0.967
C15-H32	1.081
C16-H33	1.079
C17-H34	1.076

angle	value (degrees)
O1-C2-C3	122.5
O1-C2-C11	119.8
C3-C2-C11	117.7
C2-C3-C4	114.3
C3-C4-C5	112.9
C4-C5-C6	121.5
C4-C5-C10	119.9
C6-C5-C10	118.7
C5-C6-C7	120.6
C6-C7-C8	120.2
C7-C8-C9	119.6
C8-C9-C10	120.0
C9-C10-C5	120.9
C2-C11-C12	109.9

CN(C)CCO[C@H]1CC[C@H]2CCC[C@H](C(C)(C)C)[C@@H]2[C@H]1Br:

bond	length (Å)
C1-N2	1.453
N2-C3	1.452
N2-C4	1.455
C4-C5	1.515
C5-O6	1.412
O6-C7	1.411
C7-C8	1.527
C8-C9	1.518
C9-C10	1.527
C10-C11	1.541
C11-C12	1.529
C12-C13	1.518
C13-C14	1.548
C14-C15	1.569
C15-C16	1.538
C15-C17	1.530
C15-C18	1.534
C14-C19	1.564
C19-C20	1.527
C20-Br21	1.964
C20-C7	1.519
C19-C10	1.549
C1-H22	1.102
C1-H23	1.087
C1-H24	1.089
C3-H25	1.101
C3-H26	1.088
C3-H27	1.089
C4-H28	1.102
C4-H29	1.090
C5-H30	1.095
C5-H31	1.095
C7-H32	1.097
C8-H33	1.094
C8-H34	1.091
C9-H35	1.092
C9-H36	1.092
C10-H37	1.091
C11-H38	1.092
C11-H39	1.092
C12-H40	1.090
C12-H41	1.092
C13-H42	1.094
C13-H43	1.089
C14-H44	1.095
C16-H45	1.088
C16-H46	1.091
C16-H47	1.092
C17-H48	1.091
C17-H49	1.090
C17-H50	1.091
C18-H51	1.090
C18-H52	1.091
C18-H53	1.085
C19-H54	1.094
C20-H55	1.085

angle	value (degrees)
C1-N2-C3	109.5
C1-N2-C4	111.3
C3-N2-C4	110.5
N2-C4-C5	111.7
C4-C5-O6	107.1
C5-O6-C7	113.7
O6-C7-C8	111.8
O6-C7-C20	108.4
C8-C7-C20	108.3
C7-C8-C9	108.6
C8-C9-C10	112.4
C9-C10-C11	109.5
C9-C10-C19	114.9
C11-C10-C19	108.4

CN(C)CCO[C@H]1CC[C@H]2CCC[C@@H](C(C)(C)C)[C@H]2[C@H]1Br:

bond	length (Å)
C1-N2	1.454
N2-C3	1.453
N2-C4	1.458
C4-C5	1.521
C5-O6	1.414
O6-C7	1.411
C7-C8	1.516
C8-C9	1.524
C9-C10	1.529
C10-C11	1.527
C11-C12	1.525
C12-C13	1.527
C13-C14	1.533
C14-C15	1.555
C15-C16	1.530
C15-C17	1.531
C15-C18	1.533
C14-C19	1.547
C19-C20	1.535
C20-Br21	1.973
C20-C7	1.531
C19-C10	1.541
C1-H22	1.101
C1-H23	1.089
C1-H24	1.089
C3-H25	1.089
C3-H26	1.101
C3-H27	1.088
C4-H28	1.104
C4-H29	1.091
C5-H30	1.095
C5-H31	1.090
C7-H32	1.101
C8-H33	1.091
C8-H34	1.090
C9-H35	1.092
C9-H36	1.095
C10-H37	1.097
C11-H38	1.093
C11-H39	1.090
C12-H40	1.091
C12-H41	1.095
C13-H42	1.088
C13-H43	1.091
C14-H44	1.100
C16-H45	1.090
C16-H46	1.087
C16-H47	1.092
C17-H48	1.090
C17-H49	1.092
C17-H50	1.092
C18-H51	1.091
C18-H52	1.091
C18-H53	1.089
C19-H54	1.099
C20-H55	1.085

angle	value (degrees)
C1-N2-C3	109.4
C1-N2-C4	110.0
C3-N2-C4	111.2
N2-C4-C5	114.7
C4-C5-O6	114.4
C5-O6-C7	117.4
O6-C7-C8	108.6
O6-C7-C20	113.4
C8-C7-C20	111.4
C7-C8-C9	110.1
C8-C9-C10	113.4
C9-C10-C11	113.5
C9-C10-C19	111.5
C11-C10-C19	112.8

COC[C@H]1C[C@H]1/C=C/S(C)(=O)=O:

bond	length (Å)
C1-O2	1.414
O2-C3	1.408
C3-C4	1.506
C4-C5	1.492
C5-C6	1.514
C6-C7	1.463
C7=C8	1.335
C8-S9	1.748
S9-C10	1.766
S9=O11	1.435
S9=O12	1.434
C6-C4	1.522
C1-H13	1.092
C1-H14	1.086
C1-H15	1.094
C3-H16	1.090
C3-H17	1.097
C4-H18	1.082
C5-H19	1.079
C5-H20	1.082
C6-H21	1.081
C7-H22	1.084
C8-H23	1.082
C10-H24	1.086
C10-H25	1.087
C10-H26	1.088

angle	value (degrees)
C1-O2-C3	113.3
O2-C3-C4	113.7
C3-C4-C5	119.6
C3-C4-C6	123.6
C5-C4-C6	60.3
C4-C5-C6	60.9
C5-C6-C7	118.9
C5-C6-C4	58.9
C7-C6-C4	120.9
C6-C7-C8	124.3
C7-C8-S9	119.8
C8-S9-C10	104.0
C8-S9-O11	108.4
C8-S9-O12	107.6